## Geometry and vibrations of CS(=O)(=O)CN(C=O)CCN, C5H12N2O3S, computed (isolated molecules, Å, at the energy minimum)

23
CS(=O)(=O)CN(C=O)CCN
C 1.8413 -1.9863 1.4971
H -2.9730 1.5217 -0.7952
N -1.4202 1.7584 -2.1574
H -0.1098 -1.1204 -2.2134
C -1.4763 0.0675 -0.4075
C -1.8844 1.4755 -0.8040
H -0.4158 1.8801 -2.1688
H 0.3356 1.3760 0.9984
O 1.7962 -0.9308 -1.5228
H -1.8187 2.6220 -2.4974
N -0.0294 -0.1127 -0.4308
H 1.9690 -2.6168 2.3743
O -0.4020 -1.0366 2.4083
H -1.8404 -0.1855 0.5869
C 0.5941 -0.7617 -1.4525
C 0.7755 0.4581 0.6089
O 1.7087 0.1352 3.0063
H -1.5296 2.1929 -0.0545
S 0.9183 -0.5935 2.0587
H 1.2788 -2.5058 0.7280
H -1.9002 -0.6372 -1.1212
H 1.7830 0.6480 0.2440
H 2.7992 -1.6479 1.1149

Vibrational wavenumbers, cm⁻¹: 41, 48, 78, 95, 146, 182, 198, 220, 249, 254, 307, 346, 348, 409, 429, 461, 499, 544, 646, 702, 788, 851, 867, 892, 942, 948, 971, 1000, 1030, 1090, 1110, 1163, 1179, 1200, 1244, 1314, 1327, 1346, 1359, 1376, 1405, 1419, 1430, 1433, 1450, 1459, 1466, 1498, 1514, 1662, 1738, 2989, 3031, 3068, 3071, 3072, 3092, 3130, 3146, 3174, 3189, 3512, 3598
Zero-point energy: 494.9 kJ/mol
Entropy at 298.15 K (vibrations below 60 cm^-1 counted as 60): 465.3 J/(mol K)
Rotational constants (GHz): 1.543, 0.643, 0.531